**Reaction enthalpies from bond strengths, computed (isolated molecules, 298.15 K, bond dissociation enthalpies in kJ/mol, from a machine-learned potential, ±2 kJ/mol)**

ON=CC1CCCN1 + chlorine (ClCl) -> hydrogen chloride (Cl) + ON=CC1CCC(Cl)N1; broken H-C in ON=CC1CCCN1 385, Cl-Cl in chlorine (ClCl) 242; formed H-Cl in hydrogen chloride (Cl) 431, C-Cl in ON=CC1CCC(Cl)N1 349; ΔH 627 - 780 = -153 kJ/mol

ON=CC1CCNCC1 + hydrogen sulfide (S) -> ON=CC1CCN(S)CC1 + hydrogen ([H][H]); broken N-H in ON=CC1CCNCC1 400, S-H in hydrogen sulfide (S) 380; formed N-S in ON=CC1CCN(S)CC1 264, H-H in hydrogen ([H][H]) 435; ΔH 780 - 699 = 81 kJ/mol